Bonds broken and formed (calculated, isolated molecules, 298.15 K, bond dissociation enthalpies in kJ/mol, from a machine-learned potential, ±2 kJ/mol):

Fc1ccccc1F + Cl (hydrogen chloride) → Fc1ccccc1Cl + F (hydrogen fluoride)
Broken: C-F in Fc1ccccc1F 521.6, Cl-H in Cl (hydrogen chloride) 431.1
Formed: C-Cl in Fc1ccccc1Cl 404.4, F-H in F (hydrogen fluoride) 570.3
ΔH = 952.7 - 974.7 = -22.0 kJ/mol